Computed heats of reaction (gas phase, 298.15 K, from a machine-learned potential, ±3 kJ/mol):

reaction	ΔH (kJ/mol)	ΔG (kJ/mol)
O=C(CCCO)NCCc1ccccc1 + chlorine, ClCl -> O=C(CCC(O)Cl)NCCc1ccccc1 + hydrogen chloride, Cl	-147	-142
O=C(CCCO)NCCc1ccccc1 + nitric acid, O[N+](=O)[O-] -> O=C(CCCO)NCCc1ccccc1[N+](=O)[O-] + water, O	-105	-101
O=C(CCCO)NCCc1ccccc1 + methane, C -> ethylbenzene, CCc1ccccc1 + CNC(=O)CCCO	31	13
O=C(CCCO)NCCc1ccccc1 + chlorine, ClCl -> O=C(CCCO)NCC(Cl)c1ccccc1 + hydrogen chloride, Cl	-123	-121
O=C(CCCl)NCC1CO1 + methane, C -> CC(=O)NCC1CO1 + chloroethane, CCCl	9	-3
O=C(CCCl)NCC1CO1 + water, O -> O=C(CCO)NCC1CO1 + hydrogen chloride, Cl	13	17
O=C(CCCl)NCC1CO1 + methane, C -> CCCCl + O=CNCC1CO1	34	25
O=C(CCCl)NCC1CO1 + chlorine, ClCl -> O=C(CCCl)NC(Cl)C1CO1 + hydrogen chloride, Cl	-119	-116
O=C(CCF)NCc1ccc(F)cc1 + chlorine, ClCl -> O=C(CCF)NC(Cl)c1ccc(F)cc1 + hydrogen chloride, Cl	-123	-121
O=C(CCF)NCc1ccc(F)cc1 + nitric acid, O[N+](=O)[O-] -> O=C(CCF)NCc1ccc(F)c([N+](=O)[O-])c1 + water, O	-98	-92
O=C(CCF)NCc1ccc(F)cc1 + methane, C -> CC(=O)NCc1ccc(F)cc1 + CCF	9	-4
O=C(CCF)NCc1ccc(F)cc1 + methane, C -> CCC(=O)NCc1ccc(F)cc1 + fluoromethane, CF	25	18
O=C(CCO)NCC(F)(F)F -> O=CCC(=O)NCC(F)(F)F + hydrogen, [H][H]	81	43
O=C(CCO)NCC(F)(F)F + chlorine, ClCl -> O=C(CCO)NC(Cl)C(F)(F)F + hydrogen chloride, Cl	-108	-104
O=C(CCO)NCC(F)(F)F + water, O -> NCC(F)(F)F + O=C(O)CCO	16	10
O=C(CCO)NCC(F)(F)F + chlorine, ClCl -> O=C(CC(O)Cl)NCC(F)(F)F + hydrogen chloride, Cl	-143	-137
O=C(CCO)NCC1CC1 + water, O -> aminomethylcyclopropane, NCC1CC1 + O=C(O)CCO	29	23
O=C(CCO)NCC1CC1 + chlorine, ClCl -> O=C(CCO)NCC1(Cl)CC1 + hydrogen chloride, Cl	-131	-127
O=C(CCO)NCC1CC1 -> O=CCC(=O)NCC1CC1 + hydrogen, [H][H]	81	44
O=C(CCO)NCC1CC1 + methane, C -> CC(=O)NCC1CC1 + ethanol, CCO	22	9
O=C(CCO)NCCO -> C=CNC(=O)CCO + water, O	28	-18
O=C(CCO)NCCO -> C=CC(=O)NCCO + water, O	42	-3
O=C(CCO)NCCO + water, O -> ethanolamine, NCCO + O=C(O)CCO	24	20
O=C(CCO)NCCO -> O=CCNC(=O)CCO + hydrogen, [H][H]	74	41
O=C(CCO)NCCc1ccccc1 + nitric acid, O[N+](=O)[O-] -> O=C(CCO)NCCc1cccc([N+](=O)[O-])c1 + water, O	-135	-125
O=C(CCO)NCCc1ccccc1 -> O=CCC(=O)NCCc1ccccc1 + hydrogen, [H][H]	84	46
O=C(CCO)NCCc1ccccc1 + methane, C -> CC(=O)NCCc1ccccc1 + ethanol, CCO	24	8
O=C(CCO)NCCc1ccccc1 + chlorine, ClCl -> O=C(NCCc1ccccc1)C(Cl)CO + hydrogen chloride, Cl	-122	-117
O=C(CCO)NCF + water, O -> NCF + O=C(O)CCO	5	1
O=C(CCO)NCF + methane, C -> CC(=O)NCF + ethanol, CCO	21	8
O=C(CCO)NCF -> C=CC(=O)NCF + water, O	54	6
O=C(CCO)NCF + chlorine, ClCl -> O=C(CCO)NC(F)Cl + hydrogen chloride, Cl	-121	-119
O=C(CCO)NCO + chlorine, ClCl -> O=C(NCO)C(Cl)CO + hydrogen chloride, Cl	-124	-119
O=C(CCO)NCO + methane, C -> CC(=O)NCO + ethanol, CCO	16	3
O=C(CCO)NCO -> C=CC(=O)NCO + water, O	40	-7
O=C(CCO)NCO -> O=CNC(=O)CCO + hydrogen, [H][H]	41	5
O=C(CCO)NCS -> C=CC(=O)NCS + water, O	45	-3
O=C(CCO)NCS + chlorine, ClCl -> O=C(CC(O)Cl)NCS + hydrogen chloride, Cl	-144	-140
O=C(CCO)NCS + methane, C -> 1-propanol, CCCO + O=CNCS	49	38
O=C(CCO)NCS + chlorine, ClCl -> O=C(CCO)NC(S)Cl + hydrogen chloride, Cl	-111	-109
O=C(CCO)NCc1ccccc1 + nitric acid, O[N+](=O)[O-] -> O=C(CCO)NCc1cccc([N+](=O)[O-])c1 + water, O	-128	-121
O=C(CCO)NCc1ccccc1 -> C=CC(=O)NCc1ccccc1 + water, O	46	-3
O=C(CCO)NCc1ccccc1 + water, O -> aminomethylbenzene, NCc1ccccc1 + O=C(O)CCO	30	21
O=C(CCO)NCc1ccccc1 + nitric acid, O[N+](=O)[O-] -> O=C(CCO)NCc1ccccc1[N+](=O)[O-] + water, O	-128	-119
O=C(CCc1ccccc1)NCC(F)(F)F + water, O -> NCC(F)(F)F + O=C(O)CCc1ccccc1	19	10
O=C(CCc1ccccc1)NCC(F)(F)F + nitric acid, O[N+](=O)[O-] -> O=C(CCc1ccccc1[N+](=O)[O-])NCC(F)(F)F + water, O	-119	-111
O=C(CCc1ccccc1)NCC(F)(F)F + methane, C -> CCCc1ccccc1 + O=CNCC(F)(F)F	44	29
O=C(CCc1ccccc1)NCC(F)(F)F + chlorine, ClCl -> O=C(CCc1ccc(Cl)cc1)NCC(F)(F)F + hydrogen chloride, Cl	-122	-120